## Electron affinities of radicals, computed (gas phase, 298.15 K, machine-learned potential, ±0.6 kcal/mol)

{"radical": "[O]CCCc1cccc([N+](=O)[O-])c1", "anion": "O=[N+]([O-])c1cccc(CCC[O-])c1", "electron_affinity_kcal_per_mol": 57.1}